# Computed geometry and vibrations (gas phase, Å, at the energy minimum)

## ClC(Cc1ccccc1)Cc1ccccc1, C15H15Cl

Frequencies (harmonic, cm-1): 25, 30, 40, 62, 82, 100, 194, 206, 264, 333, 351, 367, 389, 411, 411, 496, 513, 576, 605, 628, 629, 696, 711, 715, 761, 767, 826, 834, 858, 861, 893, 922, 933, 959, 987, 989, 1004, 1007, 1019, 1019, 1037, 1050, 1050, 1090, 1106, 1112, 1165, 1173, 1177, 1199, 1200, 1208, 1233, 1236, 1282, 1322, 1333, 1335, 1350, 1361, 1369, 1389, 1481, 1486, 1489, 1493, 1533, 1534, 1632, 1634, 1654, 1655, 3038, 3051, 3080, 3093, 3106, 3160, 3167, 3172, 3178, 3186, 3186, 3196, 3196, 3207, 3208
Zero-point energy: 161.6 kcal/mol
Entropy at 298.15 K (vibrations below 60 cm^-1 counted as 60): 501.9 J/(mol K)
Rotational constants (GHz): 0.792, 0.260, 0.221

31
ClC(Cc1ccccc1)Cc1ccccc1 C15H15Cl
C 0.6168 1.2471 0.4834
C -0.7687 2.0505 -3.8793
C 0.9871 -0.6391 2.0951
H -2.8188 1.9958 -4.5159
C -0.2222 -0.7552 2.7831
C -0.2453 0.8363 -1.8537
H -0.4258 1.3177 0.7906
Cl 1.1193 2.9400 0.1436
H 1.8357 -3.9279 2.0287
H -0.7968 0.1351 3.0068
C -0.6913 -1.9979 3.1916
C 1.2538 -3.0416 2.2397
H -0.4453 2.6717 -4.7026
C 0.1525 1.6354 -2.9230
C -1.5840 0.4533 -1.7630
H 2.6579 -1.7188 1.2983
H 1.4294 1.4259 2.4507
H 0.5386 -0.6239 -0.5110
H 1.7533 0.4787 -1.1554
C 1.7173 -1.7956 1.8290
C 0.0467 -3.1459 2.9202
C 1.4679 0.7098 1.6298
H -1.9027 -0.1779 -0.9418
H 1.1874 1.9406 -3.0013
H 2.5056 0.6497 1.2983
H -0.3151 -4.1125 3.2406
C -2.5083 0.8681 -2.7144
C -2.1020 1.6714 -3.7750
H -1.6282 -2.0703 3.7257
C 0.7274 0.4161 -0.7882
H -3.5421 0.5633 -2.6305

## S[C@@H]1O[C@@H]2CCCCC[C@@H]2[C@@H]2CC[C@@H]21, C12H20OS

Frequencies (harmonic, cm-1): 46, 96, 111, 154, 174, 216, 226, 229, 270, 287, 315, 336, 342, 402, 434, 479, 503, 526, 579, 680, 710, 744, 767, 793, 823, 855, 859, 880, 896, 913, 934, 958, 971, 987, 996, 1001, 1032, 1060, 1064, 1087, 1095, 1105, 1120, 1134, 1148, 1198, 1203, 1216, 1227, 1241, 1246, 1255, 1270, 1278, 1299, 1301, 1306, 1323, 1338, 1343, 1362, 1366, 1383, 1388, 1391, 1397, 1404, 1408, 1420, 1477, 1487, 1490, 1491, 1498, 1502, 1508, 2710, 2955, 2996, 3002, 3011, 3014, 3017, 3019, 3042, 3054, 3061, 3066, 3068, 3070, 3073, 3075, 3085, 3091, 3124, 3141
Zero-point energy: 190.2 kcal/mol
Entropy at 298.15 K (vibrations below 60 cm^-1 counted as 60): 465.6 J/(mol K)
Rotational constants (GHz): 1.187, 0.408, 0.346

34
S[C@@H]1O[C@@H]2CCCCC[C@@H]2[C@@H]2CC[C@@H]21 C12H20OS
O -0.3907 1.3052 -1.2292
C 0.5616 -1.3404 1.2424
H 0.8589 -1.2392 2.2890
H -0.0483 -2.8701 -2.5445
H -0.2201 -3.5508 -0.2154
C 0.4538 -2.2620 -1.7902
H 1.4037 -1.9477 -2.2345
H -0.4855 -1.6572 1.2566
S -0.5213 3.9329 -1.4302
C 0.7272 -3.1373 -0.5750
H 2.3653 -2.0019 0.2544
C -1.7173 0.9264 1.3752
H 1.7152 0.3661 0.7511
H 1.2183 2.4695 -0.7034
C -0.3972 -1.0226 -1.5223
H -2.0690 3.0164 1.9972
C -0.1720 1.0354 1.4236
H 1.6634 -3.1788 1.3403
H -2.4242 2.7611 0.2799
C 0.1267 2.4614 -0.6066
H 1.3367 -3.9880 -0.8871
H 1.3289 0.2143 -1.4289
H -2.1996 0.5665 2.2818
H 0.2930 3.2482 1.3838
H -1.2685 -1.2787 -0.9161
H -2.0701 0.3455 0.5268
C 1.4137 -2.4297 0.5869
C -1.7959 2.4479 1.1108
C 0.3695 0.1333 -0.8989
H 0.1322 3.7413 -2.5809
H 0.1837 1.0452 2.4551
H -0.7769 -0.6421 -2.4713
C -0.2681 2.4780 0.8559
C 0.6728 0.0518 0.6240

## S[C@@H]1O[C@@H]2CCCCC[C@H]2[C@@H]2CC[C@H]21, C12H20OS

Frequencies (harmonic, cm-1): 67, 83, 126, 145, 172, 189, 217, 228, 254, 282, 320, 334, 372, 398, 438, 447, 493, 510, 546, 580, 657, 750, 765, 790, 830, 847, 857, 895, 908, 925, 951, 963, 968, 1002, 1024, 1032, 1044, 1056, 1073, 1081, 1108, 1132, 1153, 1163, 1168, 1179, 1207, 1212, 1215, 1234, 1248, 1250, 1262, 1279, 1286, 1294, 1305, 1312, 1316, 1337, 1350, 1375, 1378, 1386, 1396, 1399, 1412, 1415, 1431, 1487, 1489, 1491, 1495, 1508, 1510, 1514, 2699, 2952, 2976, 2996, 3002, 3012, 3022, 3025, 3028, 3033, 3042, 3056, 3061, 3064, 3067, 3072, 3080, 3099, 3125, 3138
Zero-point energy: 189.9 kcal/mol
Entropy at 298.15 K (vibrations below 60 cm^-1 counted as 60): 469.3 J/(mol K)
Rotational constants (GHz): 0.980, 0.426, 0.311

34
S[C@@H]1O[C@@H]2CCCCC[C@H]2[C@@H]2CC[C@H]21 C12H20OS
C -0.8762 1.4079 -0.9179
H 3.9070 0.5423 -0.0118
C -0.0841 0.1432 -0.5996
H -1.7954 -1.9283 1.5021
C 2.2094 -0.8310 -0.2108
H -2.0445 -1.5021 -0.1738
C -0.4218 -0.4909 0.7697
C -2.9021 1.2681 0.6203
H 2.4804 -3.5029 0.6193
S 2.7074 -2.7908 1.7296
H -2.2712 1.9267 1.2232
H 1.5778 1.1419 0.2592
H 2.6754 1.7479 -1.8696
O 0.4471 -1.5929 1.1089
H 4.2117 -0.6926 -1.2572
H -2.9113 -0.0275 2.3312
H 1.9350 -1.6210 -0.9175
C 3.4470 -0.1004 -0.7621
H 2.2191 0.1712 -2.5630
C 1.3988 0.4122 -0.5427
C -2.9329 -0.1307 1.2445
H -0.2882 -0.6160 -1.3636
H 2.0580 -0.5540 1.9188
C -1.8222 -1.0864 0.8112
H -0.5924 1.7157 -1.9277
H -0.3073 0.2797 1.5477
C 2.4424 0.7105 -1.6421
C -2.3991 1.3290 -0.8222
H -3.8857 -0.6068 1.0047
H -2.8079 2.2224 -1.2973
C 1.8452 -1.3180 1.1604
H -2.7752 0.4779 -1.3968
H -3.9077 1.6876 0.6757
H -0.5364 2.2080 -0.2509

## S[C@@H]1O[C@H]2CCCCC[C@@H]2[C@H]2CC[C@@H]21, C12H20OS

Frequencies (harmonic, cm-1): 72, 74, 127, 156, 169, 191, 222, 242, 252, 302, 341, 347, 364, 396, 436, 463, 499, 536, 543, 569, 683, 746, 759, 775, 821, 837, 853, 882, 903, 925, 928, 962, 970, 986, 1022, 1029, 1044, 1051, 1069, 1088, 1092, 1138, 1149, 1159, 1169, 1183, 1200, 1210, 1223, 1233, 1237, 1252, 1262, 1282, 1294, 1298, 1309, 1314, 1338, 1343, 1356, 1374, 1383, 1393, 1395, 1406, 1406, 1416, 1434, 1490, 1491, 1492, 1495, 1508, 1511, 1513, 2711, 2983, 2998, 3009, 3017, 3024, 3027, 3031, 3034, 3038, 3058, 3060, 3062, 3069, 3074, 3083, 3091, 3108, 3124, 3136
Zero-point energy: 190.3 kcal/mol
Entropy at 298.15 K (vibrations below 60 cm^-1 counted as 60): 466.4 J/(mol K)
Rotational constants (GHz): 1.000, 0.452, 0.351

34
S[C@@H]1O[C@H]2CCCCC[C@@H]2[C@H]2CC[C@@H]21 C12H20OS
C 0.4183 1.6735 -0.5905
H 2.1091 -0.1879 1.6091
H -0.1702 -0.7879 -3.3057
H -1.7919 -0.0591 -0.8222
H 1.3651 1.6914 3.3631
C 1.0157 1.5508 2.3395
H 0.3301 1.9229 -1.6507
H -0.8579 -3.4842 0.4219
C -1.7672 -1.9844 -2.3873
O -0.0176 -1.7821 1.0394
H 1.2329 -0.2898 -0.8404
H 0.1286 -2.3073 -1.4454
C 0.0604 -0.3453 0.9596
S -2.7299 -2.0684 0.8743
H 2.0070 3.1317 -0.5963
H -2.8161 -1.8423 -2.1291
H -0.0407 1.8312 2.3478
C -1.0352 -2.4208 0.2847
H -0.4279 2.1577 -0.0924
C 1.7928 2.5142 1.4401
H 1.4093 3.5214 1.6171
H -1.6664 -2.8196 -3.0756
H 0.9367 -0.5372 2.8648
H 2.5270 1.4932 -0.3146
H -2.5782 -2.6973 2.0442
H -0.9073 0.0563 1.2891
H -1.7040 0.1186 -3.2812
C 1.1114 0.0678 1.9749
C -1.1011 -0.6227 -2.7627
C 0.2985 0.1559 -0.4779
C 1.7475 2.2166 -0.0619
H 2.8391 2.5302 1.7525
C -0.8554 -0.4394 -1.2478
C -0.8624 -1.9576 -1.1405

## COCCC(=O)OC, C5H10O3

Frequencies (harmonic, cm-1): 28, 63, 109, 152, 179, 216, 239, 294, 331, 395, 534, 603, 693, 865, 871, 1004, 1045, 1047, 1109, 1174, 1186, 1188, 1205, 1219, 1246, 1279, 1290, 1401, 1430, 1464, 1481, 1482, 1497, 1501, 1508, 1511, 1526, 1798, 2994, 3000, 3042, 3054, 3066, 3067, 3135, 3143, 3148, 3180
Zero-point energy: 95.8 kcal/mol
Entropy at 298.15 K (vibrations below 60 cm^-1 counted as 60): 401.2 J/(mol K)
Rotational constants (GHz): 4.398, 1.015, 0.978

18
COCCC(=O)OC C5H10O3
H 0.3407 -1.7919 -0.6081
C -1.4325 -1.1512 -2.3157
C 0.5610 -0.8648 -1.1465
H -0.0254 2.8137 2.9520
H -2.3238 -0.6141 -2.6254
H -1.1706 1.4752 2.6562
H 0.3336 1.1645 3.5364
C 0.5043 0.2730 1.0618
H 2.2536 -0.2771 0.0227
C 1.2635 0.1063 -0.2293
C -0.1246 1.7543 2.7467
O -0.6346 -0.2551 -1.5778
O 0.5546 1.5375 1.5054
O -0.0576 -0.6160 1.6486
H -0.9030 -1.5122 -3.2030
H 1.1960 -1.1033 -2.0071
H -1.7217 -2.0109 -1.7043
H 1.3866 1.0722 -0.7126